Geometry (computed, isolated molecules, Å, at the energy minimum):

Nc1ccc(C#CCc2ccc(N)cc2)cc1, C15H14N2:

Rotational constants (GHz): 1.359, 0.147, 0.140

31
Nc1ccc(C#CCc2ccc(N)cc2)cc1
H 1.4450 -5.8565 -0.1836
H -3.5601 3.7211 -1.5755
H 2.7854 -5.8577 -1.1580
C -3.0640 3.2974 -0.7119
C -3.6666 3.3926 0.5448
C 2.3834 -1.2286 -0.3105
H -3.4590 2.9182 2.6290
C 2.3375 -4.0452 -0.3686
C -1.1712 2.1237 0.2423
C -1.7791 2.2220 1.4982
H 4.0668 -3.8723 -1.6305
N 2.3481 -5.4447 -0.3510
H 4.1019 -1.4166 -1.5803
H -1.3817 2.6028 -1.8371
C 1.1675 0.9426 -0.0731
H -5.4412 4.1176 -0.1233
C 1.4052 -1.9415 0.3764
H -1.2796 1.8041 2.3605
H 2.9041 0.6457 -1.1923
C 3.3184 -3.3352 -1.0618
H 0.6436 -1.4036 0.9252
H 3.1315 0.5926 0.5395
H -5.4056 3.8029 1.5101
C 2.4579 0.2838 -0.2645
N -4.8704 4.0780 0.7040
C 0.0956 1.4805 0.0827
C 3.3355 -1.9475 -1.0294
H 0.6133 -3.8651 0.8967
C 1.3817 -3.3299 0.3531
C -3.0071 2.8465 1.6483
C -1.8369 2.6719 -0.8595

Nc1ccc(C#CCc2ccco2)cc1, C13H11NO:

Rotational constants (GHz): 2.179, 0.193, 0.189

26
Nc1ccc(C#CCc2ccco2)cc1
C -2.2521 0.2181 -0.8786
C -0.1370 -0.8244 -0.1769
C -3.9243 0.8526 0.7464
C 0.9423 -1.3017 -0.4364
H 2.2544 -2.2784 -1.7495
H -5.8190 1.4383 0.3122
C 2.2595 -1.8507 -0.7445
H 2.4873 -2.6703 -0.0594
C 4.7009 0.9302 -0.4483
H -3.4107 0.4446 2.7921
C 5.4133 -0.1671 -0.7925
H 2.4694 1.0936 -0.1061
C -3.4881 0.7664 -0.5779
C -3.0889 0.3787 1.7609
N -5.1407 1.4586 1.0546
H 5.0934 1.9169 -0.2808
H -4.1216 1.1361 -1.3737
H -1.2167 -0.5339 2.2513
C -1.8534 -0.1693 1.4579
O 4.5933 -1.2481 -0.9233
C -1.4134 -0.2603 0.1333
H 6.4562 -0.3458 -0.9752
C 3.3302 -0.8163 -0.6533
H -5.5415 1.1719 1.9315
H -1.9269 0.1549 -1.9072
C 3.3337 0.5052 -0.3567